**Calculated vibrations (gas phase, harmonic)**

C=C(C)[C@@H](O)/C=C\C(=O)SC, C8H12O2S:

Vibrational wavenumbers, cm⁻¹: 26, 65, 80, 108, 114, 121, 169, 188, 205, 264, 273, 318, 376, 416, 495, 527, 550, 579, 596, 689, 736, 746, 776, 811, 890, 922, 978, 981, 983, 997, 1030, 1041, 1067, 1075, 1101, 1234, 1254, 1315, 1331, 1357, 1411, 1424, 1442, 1464, 1468, 1478, 1484, 1503, 1661, 1698, 1712, 3025, 3035, 3066, 3104, 3137, 3142, 3156, 3167, 3169, 3181, 3231, 3739
Zero-point energy: 116.8 kcal/mol
Entropy at 298.15 K (vibrations below 60 cm^-1 counted as 60): 473.9 J/(mol K)
Rotational constants (GHz): 2.629, 0.398, 0.385

NS(=O)(=O)[C@@H](Nc1[nH]cnc1O)c1ccccn1, C9H11N5O3S:

Vibrational wavenumbers, cm⁻¹: 33, 38, 49, 64, 96, 111, 154, 183, 216, 242, 266, 282, 318, 326, 332, 373, 409, 444, 459, 468, 506, 518, 564, 605, 626, 637, 661, 674, 697, 709, 727, 757, 760, 808, 817, 818, 905, 911, 922, 961, 986, 1015, 1018, 1068, 1088, 1098, 1119, 1143, 1157, 1167, 1172, 1221, 1249, 1260, 1283, 1291, 1314, 1350, 1368, 1399, 1418, 1461, 1479, 1510, 1519, 1528, 1596, 1621, 1642, 1714, 3051, 3183, 3198, 3213, 3219, 3272, 3518, 3540, 3608, 3630, 3828
Zero-point energy: 137.2 kcal/mol
Entropy at 298.15 K (vibrations below 60 cm^-1 counted as 60): 535.0 J/(mol K)
Rotational constants (GHz): 0.577, 0.297, 0.220

NNc1ncc([N+](=O)[O-])n1/C=C/c1cccc2cnnnc12, C12H10N8O2:

Vibrational wavenumbers, cm⁻¹: 18, 32, 41, 67, 85, 92, 120, 150, 165, 172, 186, 200, 229, 269, 281, 312, 349, 366, 389, 410, 453, 457, 484, 519, 544, 563, 577, 588, 635, 680, 686, 734, 738, 758, 789, 795, 823, 832, 838, 858, 866, 891, 902, 938, 947, 966, 969, 992, 1006, 1034, 1067, 1113, 1167, 1175, 1203, 1211, 1254, 1271, 1280, 1289, 1301, 1324, 1345, 1367, 1371, 1378, 1409, 1414, 1425, 1466, 1498, 1529, 1556, 1585, 1587, 1597, 1637, 1650, 1709, 1710, 3167, 3184, 3192, 3204, 3209, 3238, 3280, 3473, 3557, 3572
Zero-point energy: 145.5 kcal/mol
Entropy at 298.15 K (vibrations below 60 cm^-1 counted as 60): 577.7 J/(mol K)
Rotational constants (GHz): 0.509, 0.163, 0.124

COCN(C=O)CC#N, C5H8N2O2:

Vibrational wavenumbers, cm⁻¹: 36, 65, 73, 134, 172, 236, 291, 301, 342, 348, 441, 497, 606, 711, 877, 947, 955, 992, 1032, 1070, 1145, 1184, 1218, 1225, 1310, 1323, 1377, 1421, 1432, 1460, 1479, 1482, 1503, 1509, 1519, 1762, 2299, 3002, 3011, 3030, 3073, 3076, 3117, 3134, 3158
Zero-point energy: 84.9 kcal/mol
Entropy at 298.15 K (vibrations below 60 cm^-1 counted as 60): 411.3 J/(mol K)
Rotational constants (GHz): 1.996, 1.265, 0.868

CC(=O)CCC=C=Cc1ccc([N+](=O)[O-])cc1, C13H13NO3:

Vibrational wavenumbers, cm⁻¹: 24, 27, 48, 64, 70, 87, 100, 133, 161, 190, 226, 262, 316, 325, 334, 365, 409, 420, 475, 491, 513, 531, 586, 633, 645, 680, 694, 727, 765, 788, 820, 849, 853, 872, 878, 889, 905, 953, 985, 1002, 1002, 1031, 1033, 1082, 1121, 1130, 1135, 1191, 1200, 1212, 1223, 1256, 1296, 1332, 1346, 1371, 1384, 1386, 1407, 1421, 1459, 1467, 1470, 1480, 1484, 1536, 1581, 1645, 1651, 1773, 2008, 3035, 3039, 3049, 3081, 3094, 3110, 3142, 3143, 3162, 3186, 3203, 3235, 3235
Zero-point energy: 147.1 kcal/mol
Entropy at 298.15 K (vibrations below 60 cm^-1 counted as 60): 543.9 J/(mol K)
Rotational constants (GHz): 0.999, 0.236, 0.217